**Geometry (computed, isolated molecules, Å, at the energy minimum)**

20
C7H8ClNO2S
H -1.1895 -3.7297 -0.0644
C -0.5187 0.0087 0.5012
Cl 2.1615 0.2380 -1.6954
C 0.0774 -2.2794 0.8772
H -2.2686 0.3728 -0.6862
O -1.4192 2.4244 0.6676
C 1.9671 1.8477 -0.8873
S -0.1808 1.7225 0.7087
C -1.6111 -0.3770 -0.2702
H 1.1547 -0.5958 1.6909
C -1.8478 -1.7296 -0.4725
O 0.7490 1.8545 1.7805
N 0.6199 2.2196 -0.6413
H -2.6933 -2.0439 -1.0669
H 2.4305 2.5614 -1.5576
H 0.0174 2.3330 -1.4432
H 0.7261 -3.0181 1.3249
C -1.0019 -2.6778 0.0963
C 0.3259 -0.9284 1.0842
H 2.5013 1.7971 0.0538

Structure: O=S(=O)(NCCl)c1ccccc1

27
C10H12FNO2S
C -0.5175 1.0084 -1.0010
C 0.4076 1.9683 -1.3887
H 2.3650 -1.3043 1.7872
S -2.2257 1.4298 -0.9527
C -0.1265 -0.2750 -0.6286
H 3.1516 -2.8459 1.2106
C 1.7570 1.6276 -1.3914
O -2.3927 2.6455 -1.6753
H 2.1033 -2.5584 -1.0154
H -3.3051 1.2338 2.4386
C -2.7734 0.8076 1.5928
C 0.9540 -2.7344 0.8547
F -1.5723 0.3002 2.0889
N -2.5750 1.8076 0.6119
H 0.8605 -3.8024 0.7358
H 3.2077 0.1013 -0.9920
H 0.1141 -2.2509 1.3315
C 2.3165 -2.1665 1.1390
H 2.4939 2.3574 -1.6945
H -3.3217 -0.0172 1.1499
H -0.8733 -1.0055 -0.3536
H -2.1946 2.6924 0.9112
H 0.0712 2.9485 -1.6923
C 2.1561 0.3563 -1.0025
C 1.6795 -1.9692 -0.2124
C 1.2221 -0.6105 -0.6158
O -2.9822 0.2554 -1.2361

Structure: O=S(=O)(NCF)c1cccc(C2CC2)c1

24
C8H10FNO3S
H -3.2049 1.9554 1.6597
F -1.6357 0.7374 1.8855
H 1.9045 -2.9579 -0.3578
C -2.2450 1.7782 1.1833
H 0.2011 -2.9943 -2.1423
O -1.8749 1.4313 -2.5529
S -1.2373 1.5755 -1.2879
H 0.9319 1.1154 0.5137
H -1.1807 -0.9668 -2.5784
H 3.5445 -0.5433 0.8453
O -0.4960 2.7364 -0.9244
C -0.4254 -0.9727 -1.8067
C 0.3536 -2.0969 -1.5606
C 1.5397 -0.9182 0.1933
H 2.7622 -1.9084 1.6358
H 1.4598 -0.2518 2.6983
H -1.5970 2.6459 1.2519
N -2.4504 1.4611 -0.1801
C 0.7718 0.2132 -0.0581
O 2.3055 0.0001 2.3199
C -0.2089 0.1677 -1.0417
C 1.3178 -2.0709 -0.5595
H -3.1373 0.7563 -0.4007
C 2.6013 -0.8925 1.2645

Structure: O=S(=O)(NCF)c1cccc(CO)c1